Reaction enthalpies from bond strengths (calculated, gas phase, 298.15 K, bond dissociation enthalpies in kcal/mol, from a machine-learned potential, ±0.5 kcal/mol)

C#CCC=NCC(=C)C + ClCl -> C=C(C)CN=CCCl + C#CCl
Broken: C-C in C#CCC=NCC(=C)C 113.0, Cl-Cl in ClCl 57.8
Formed: C-Cl in C=C(C)CN=CCCl 72.1, C-Cl in C#CCl 109.6
ΔH = 170.8 - 181.7 = -10.9 kcal/mol